Conformers, computed (isolated molecules, atoms numbered as in the SMILES, hydrogens last, from a machine-learned potential, ±0.1 kcal/mol)

**Cc1ccc([C@H]2C(=O)NC(=O)[C@H]2C(F)(F)F)cc1**

| conformer | shape | ΔE (kcal/mol) |
| --- | --- | --- |
| 1 | C4-C5-C6-C7 -31°; C10-C12-C13-F14 62° | 0.00 |
| 2 | C4-C5-C6-C7 -44°; C10-C12-C13-F14 173° | 0.05 |

**Cc1ccc([C@H]2C(=O)NC(=O)[C@H]2C)cc1**

| conformer | shape | ΔE (kcal/mol) |
| --- | --- | --- |
| 1 | C4-C5-C6-C7 -43° | 0.00 |
| 2 | C4-C5-C6-C7 -30° | 0.03 |

**Cc1ccc([C@H]2C(=O)NC(=O)[C@H]2[C@H]2CO2)cc1**

| conformer | shape | ΔE (kcal/mol) |
| --- | --- | --- |
| 1 | C4-C5-C6-C7 -39°; C10-C12-C13-C14 -30° | 0.00 |
| 2 | C4-C5-C6-C7 -51°; C10-C12-C13-C14 -165° | 2.45 |
| 3 | C4-C5-C6-C7 153°; C10-C12-C13-C14 -152° | 2.66 |
| 4 | C4-C5-C6-C7 98°; C10-C12-C13-C14 159° | 3.12 |
| 5 | C4-C5-C6-C7 -55°; C10-C12-C13-C14 112° | 4.05 |

**Cc1ccc([C@H]2C(=O)NC(=O)[C@H]2[C@@H]2CO2)cc1**

| conformer | shape | ΔE (kcal/mol) |
| --- | --- | --- |
| 1 | C4-C5-C6-C7 158°; C10-C12-C13-C14 -89° | 0.00 |
| 2 | C4-C5-C6-C7 158°; C10-C12-C13-C14 -89° | 0.03 |
| 3 | C4-C5-C6-C7 -58°; C10-C12-C13-C14 4° | 2.56 |

**Cc1ccc([C@H]2C(=O)NC(=O)[C@@H]2[C@@H]2CO2)cc1**

| conformer | shape | ΔE (kcal/mol) |
| --- | --- | --- |
| 1 | C4-C5-C6-C7 -50°; C10-C12-C13-C14 20° | 0.00 |
| 2 | C4-C5-C6-C7 -55°; C10-C12-C13-C14 18° | 0.05 |
| 3 | C4-C5-C6-C7 -23°; C10-C12-C13-C14 -85° | 0.73 |
| 4 | C4-C5-C6-C7 154°; C10-C12-C13-C14 -82° | 0.75 |
| 5 | C4-C5-C6-C7 132°; C10-C12-C13-C14 158° | 1.88 |

**Cc1ccc([C@H]2C(=O)NC(=O)[C@@H]2P(C)C)cc1**

| conformer | shape | ΔE (kcal/mol) |
| --- | --- | --- |
| 1 | C4-C5-C6-C7 -40°; C10-C12-P13-C14 60° | 0.00 |
| 2 | C4-C5-C6-C7 109°; C10-C12-P13-C14 174° | 0.13 |
| 3 | C4-C5-C6-C7 -66°; C10-C12-P13-C14 174° | 0.14 |
| 4 | C4-C5-C6-C7 -69°; C10-C12-P13-C14 174° | 0.17 |
| 5 | C4-C5-C6-C7 -64°; C10-C12-P13-C14 -65° | 1.86 |